Geometry (calculated, isolated molecules, Å, at the energy minimum)

**C=C(Cl)CO/C=C\Cl, C5H6Cl2O**

Rotational constants (GHz): 4.289, 0.546, 0.518

14
C=C(Cl)CO/C=C\Cl C5H6Cl2O
C 0.1063 -1.7020 -0.8100
C -0.4386 -0.6785 -1.4540
Cl -1.5038 -0.9098 -2.8037
C -0.2244 0.7748 -1.1464
O 0.5914 0.9590 -0.0079
C -0.0575 0.8415 1.1742
C 0.5739 0.5830 2.3165
Cl 2.2660 0.2945 2.3908
H 0.7739 -1.5121 0.0174
H -0.0988 -2.7195 -1.1025
H 0.2871 1.2547 -1.9789
H -1.1924 1.2675 -1.0153
H -1.1302 0.9983 1.1657
H 0.0470 0.5486 3.2539

**C=C(Br)CO/C=C/c1ccc([N+](=O)[O-])cc1, C11H10BrNO3**

Rotational constants (GHz): 1.128, 0.118, 0.110

26
C=C(Br)CO/C=C/c1ccc([N+](=O)[O-])cc1 C11H10BrNO3
C -2.7494 1.0249 -2.6227
C -2.2156 2.2082 -2.3570
Br -3.2868 3.6788 -1.8327
C -0.7632 2.5786 -2.4405
O 0.0680 1.4817 -2.7652
C 0.4456 0.6645 -1.7545
C 0.0080 0.6740 -0.4885
C 0.5024 -0.2516 0.5325
C 1.7517 -0.8805 0.4426
C 2.1748 -1.7712 1.4146
C 1.3440 -2.0223 2.4969
N 1.7895 -2.9579 3.5319
O 1.0344 -3.1679 4.4705
O 2.8895 -3.4742 3.3945
C 0.1118 -1.4040 2.6341
C -0.2986 -0.5193 1.6490
H -2.1035 0.2108 -2.9193
H -3.8113 0.8528 -2.5500
H -0.4391 3.0391 -1.5041
H -0.6254 3.3052 -3.2399
H 1.1740 -0.0503 -2.1101
H -0.7867 1.3437 -0.1892
H 2.4114 -0.6547 -0.3829
H 3.1357 -2.2568 1.3567
H -0.5011 -1.6196 3.4948
H -1.2600 -0.0322 1.7385